Conformers, calculated (isolated molecules, atoms numbered as in the SMILES, hydrogens last, ±0.1 kcal/mol)

**NS(=O)(=O)c1ccccc1NCc1cncnn1**

{"conformer": "1", "shape": "H19-N1-S2-O3 55°; N1-S2-C5-C6 -109°; C9-C10-N11-C12 -15°; C10-N11-C12-C13 -59°; N11-C12-C13-C14 -41°; hydrogen bond N11-H···O3 1.97 Å", "relative_energy_kcal_per_mol": 0.00}
{"conformer": "2", "shape": "H19-N1-S2-O3 25°; N1-S2-C5-C6 108°; C9-C10-N11-C12 5°; C10-N11-C12-C13 -75°; N11-C12-C13-C14 -31°; hydrogen bond N11-H···O4 2.00 Å", "relative_energy_kcal_per_mol": 0.79}
{"conformer": "3", "shape": "H19-N1-S2-O3 -155°; N1-S2-C5-C6 -107°; C9-C10-N11-C12 -17°; C10-N11-C12-C13 -60°; N11-C12-C13-C14 -38°; hydrogen bond N11-H···O3 1.99 Å", "relative_energy_kcal_per_mol": 1.08}
{"conformer": "4", "shape": "H19-N1-S2-O3 -43°; N1-S2-C5-C6 91°; C9-C10-N11-C12 -41°; C10-N11-C12-C13 -57°; N11-C12-C13-C14 143°; hydrogen bond N1-H···N18 2.18 Å; hydrogen bond N11-H···O4 1.91 Å", "relative_energy_kcal_per_mol": 1.37}
{"conformer": "5", "shape": "H19-N1-S2-O3 -149°; N1-S2-C5-C6 -109°; C9-C10-N11-C12 -7°; C10-N11-C12-C13 172°; N11-C12-C13-C14 -50°; hydrogen bond N11-H···O3 2.01 Å", "relative_energy_kcal_per_mol": 2.71}

**NS(=O)(=O)c1ccccc1NCn1cccc1**

{"conformer": "1", "shape": "H18-N1-S2-O3 -158°; N1-S2-C5-C6 88°; C9-C10-N11-C12 -63°; C10-N11-C12-N13 -69°; N11-C12-N13-C14 91°; hydrogen bond N11-H···O4 1.92 Å", "relative_energy_kcal_per_mol": 0.00}
{"conformer": "2", "shape": "H18-N1-S2-O3 -152°; N1-S2-C5-C6 -106°; C9-C10-N11-C12 -10°; C10-N11-C12-N13 -61°; N11-C12-N13-C14 143°; hydrogen bond N11-H···O3 1.98 Å", "relative_energy_kcal_per_mol": 1.19}
{"conformer": "3", "shape": "H18-N1-S2-O3 101°; N1-S2-C5-C6 -107°; C9-C10-N11-C12 -12°; C10-N11-C12-N13 77°; N11-C12-N13-C14 -145°; hydrogen bond N11-H···O4 1.99 Å", "relative_energy_kcal_per_mol": 1.24}
{"conformer": "4", "shape": "H18-N1-S2-O3 -138°; N1-S2-C5-C6 -109°; C9-C10-N11-C12 -10°; C10-N11-C12-N13 -179°; N11-C12-N13-C14 90°; hydrogen bond N11-H···O3 2.02 Å", "relative_energy_kcal_per_mol": 2.63}